Calculated positions (nm) and forces (kJ/mol/nm, ±9), one bond to hydrogen stretched or pressed. Atoms in the order of the SMILES, hydrogens last

molecule                     bond     relaxed length (nm)  length (nm)  force on H, away from its neighbour (kJ/mol/nm)  energy above the relaxed shape (kJ/mol)
C=C(Cl)/C=C\C(N)=O           C1–H10   0.1081               0.0951       6445                                             36.7
CC(C)[C@H]1C=CCC[C@H]1C(F)F  C1–H15   0.1089               0.1308       -3791                                            50.8
C/C(=N\O)P(C)C               O4–H11   0.0961               0.0845       8636                                             43.1
COC/C=C(\O)Cc1ccc(N)cc1      C14–H29  0.1083               0.1299       -3981                                            52.6

C=C(Cl)/C=C\C(N)=O

atom  x (nm)   y (nm)   z (nm)   Fx (kJ/mol/nm)  Fy (kJ/mol/nm)  Fz (kJ/mol/nm)
C1    -0.0732  -0.0175  0.1724   -1518           -6036           307
C2    0.0002   -0.1065  0.1060   -36             -146            11
Cl3   -0.0364  -0.2764  0.1170   12              -1              -13
C4    0.1167   -0.0763  0.0222   -3              -2              24
C5    0.1230   0.0233   -0.0668  -3              6               0
C6    0.0122   0.1189   -0.0981  23              28              1
N7    -0.0962  0.0649   -0.1593  22              -55             2
O8    0.0232   0.2378   -0.0747  -3              -24             0
H9    -0.1577  -0.0478  0.2323   14              -80             -17
H10   -0.0504  0.0747   0.1678   1539            6251            -305
H11   0.2032   -0.1399  0.0367   -7              6               -1
H12   0.2162   0.0434   -0.1178  -4              8               -4
H13   -0.1073  -0.0347  -0.1641  -2              21              3
H14   -0.1762  0.1237   -0.1732  -34             25              -6

CC(C)[C@H]1C=CCC[C@H]1C(F)F

atom  x (nm)   y (nm)   z (nm)   Fx (kJ/mol/nm)  Fy (kJ/mol/nm)  Fz (kJ/mol/nm)
C1    -0.1779  0.2013   0.0847   -2594           -116            1894
C2    -0.1327  0.0587   0.0539   -193            -36             175
C3    -0.0920  -0.0108  0.1835   -25             -25             10
C4    -0.0238  0.0598   -0.0563  18              58              -35
C5    0.0990   0.1362   -0.0148  -5              18              12
C6    0.2216   0.0842   -0.0056  -3              -6              -2
C7    0.2532   -0.0599  -0.0327  15              2               -9
C8    0.1275   -0.1458  -0.0333  0               -37             -12
C9    0.0174   -0.0772  -0.1140  -6              7               7
C10   -0.1004  -0.1688  -0.1345  -13             -23             13
F11   -0.1951  -0.1078  -0.2113  -2              4               -1
F12   -0.0615  -0.2802  -0.2027  2               0               5
H13   -0.2046  0.2552   -0.0062  -155            0               91
H14   -0.0999  0.2575   0.1361   -141            -1              136
H15   -0.2828  0.1994   0.1628   3043            94              -2259
H16   -0.2194  0.0067   0.0125   15              9               -4
H17   -0.0799  -0.1183  0.1716   4               6               -7
H18   -0.1686  0.0051   0.2596   18              0               -31
H19   0.0019   0.0298   0.2214   15              2               9
H20   -0.0691  0.1153   -0.1391  11              -11             8
H21   0.0858   0.2415   0.0066   4               -4              -7
H22   0.3041   0.1490   0.0215   6               6               0
H23   0.3043   -0.0681  -0.1291  -3              5               7
H24   0.3236   -0.0969  0.0420   -4              2               -3
H25   0.0945   -0.1618  0.0693   -3              -1              8
H26   0.1489   -0.2437  -0.0762  -3              28              8
H27   0.0571   -0.0589  -0.2144  -6              10              0
H28   -0.1486  -0.2021  -0.0426  9               7               -10

C/C(=N\O)P(C)C

atom  x (nm)   y (nm)   z (nm)   Fx (kJ/mol/nm)  Fy (kJ/mol/nm)  Fz (kJ/mol/nm)
C1    0.1704   0.1058   -0.0539  27              19              -5
C2    0.0331   0.0774   -0.0009  -13             -24             17
N3    -0.0685  0.1514   -0.0246  90              39              -53
O4    -0.0331  0.2610   -0.1065  7428            -4212           806
P5    0.0105   -0.0644  0.1118   -19             -4              5
C6    0.0416   -0.1995  -0.0093  -1              -12             18
C7    -0.1719  -0.0728  0.1222   26              8               23
H8    0.2010   0.2066   -0.0262  -12             -21             -7
H9    0.2429   0.0347   -0.0148  -4              -1              -3
H10   0.1704   0.1008   -0.1628  -7              1               17
H11   -0.1068  0.3017   -0.1138  -7505           4203            -776
H12   -0.0242  -0.1923  -0.0958  1               3               -9
H13   0.1453   -0.1969  -0.0424  1               -1              -6
H14   0.0250   -0.2951  0.0404   4               10              -5
H15   -0.1986  -0.1651  0.1735   -2              2               0
H16   -0.2089  0.0113   0.1804   -3              -7              -4
H17   -0.2181  -0.0704  0.0237   -11             0               -15

COC/C=C(\O)Cc1ccc(N)cc1

atom  x (nm)   y (nm)   z (nm)   Fx (kJ/mol/nm)  Fy (kJ/mol/nm)  Fz (kJ/mol/nm)
C1    0.3631   -0.1966  -0.0308  -2              25              6
O2    0.3598   -0.1264  0.0923   -3              0               -13
C3    0.2930   -0.0006  0.0807   -12             -13             25
C4    0.1444   -0.0129  0.0619   2               -18             24
C5    0.0709   -0.1094  0.1185   -7              16              -21
O6    0.1235   -0.2092  0.1946   3               -1              9
C7    -0.0781  -0.1244  0.1069   10              -2              35
C8    -0.1459  -0.0158  0.0287   95              -262            -92
C9    -0.1850  0.1030   0.0900   -39             46              -82
C10   -0.2440  0.2058   0.0175   4               -8              24
C11   -0.2657  0.1919   -0.1197  4               17              57
N12   -0.3194  0.2973   -0.1943  -40             13              -25
C13   -0.2271  0.0732   -0.1818  46              -186            -200
C14   -0.1681  -0.0287  -0.1083  948             -2958           -1607
H15   0.4181   -0.2885  -0.0133  5               -18             1
H16   0.2624   -0.2200  -0.0658  -3              3               0
H17   0.4146   -0.1374  -0.1069  -1              -1              3
H18   0.3369   0.0558   -0.0020  9               14              -15
H19   0.3169   0.0520   0.1733   -2              -7              -17
H20   0.0939   0.0615   0.0022   1               2               -7
H21   0.2201   -0.2021  0.1884   0               -5              1
H22   -0.1179  -0.1290  0.2085   0               7               -4
H23   -0.0984  -0.2219  0.0620   0               12              -9
H24   -0.1688  0.1158   0.1962   9               -15             11
H25   -0.2732  0.2973   0.0673   -1              1               -3
H26   -0.3775  0.3601   -0.1410  28              -36             -13
H27   -0.3661  0.2682   -0.2787  17              5               25
H28   -0.2430  0.0610   -0.2883  -3              12              31
H29   -0.1329  -0.1383  -0.1684  -1072           3357            1852